Conformers (calculated, isolated molecules, atoms numbered as in the SMILES, hydrogens last, ±0.1 kcal/mol)

C=C/C(O)=C/C(=O)Cc1ccc(F)cc1:

conformer: shape | ΔE (kcal/mol)
1: C1-C2-C3-O4 0°; C2-C3-O4-H19 180°; C3-C5-C6-O7 0°; C5-C6-C8-C9 -76°; C6-C8-C9-C10 -63°; hydrogen bond O4-H···O7 1.66 Å | 0.00
2: C1-C2-C3-O4 -1°; C2-C3-O4-H19 -180°; C3-C5-C6-O7 -1°; C5-C6-C8-C9 69°; C6-C8-C9-C10 67°; hydrogen bond O4-H···O7 1.67 Å | 0.02
3: C1-C2-C3-O4 -1°; C2-C3-O4-H19 -180°; C3-C5-C6-O7 -2°; C5-C6-C8-C9 60°; C6-C8-C9-C10 -117°; hydrogen bond O4-H···O7 1.66 Å | 0.07
4: C1-C2-C3-O4 0°; C2-C3-O4-H19 -180°; C3-C5-C6-O7 1°; C5-C6-C8-C9 -135°; C6-C8-C9-C10 106°; hydrogen bond O4-H···O7 1.64 Å | 0.88

C=CCC[C@H](C)C(N)=O:

1: C1-C2-C3-C4 -125°; C2-C3-C4-C5 61°; C3-C4-C5-C6 -178°; C4-C5-C7-N8 -115°; C5-C7-N8-H21 173° | 0.00
2: C1-C2-C3-C4 117°; C2-C3-C4-C5 177°; C3-C4-C5-C6 -178°; C4-C5-C7-N8 -126°; C5-C7-N8-H21 -177° | 1.20
3: C1-C2-C3-C4 118°; C2-C3-C4-C5 177°; C3-C4-C5-C6 -177°; C4-C5-C7-N8 -122°; C5-C7-N8-H21 179° | 1.23
4: C1-C2-C3-C4 122°; C2-C3-C4-C5 -60°; C3-C4-C5-C6 -162°; C4-C5-C7-N8 -144°; C5-C7-N8-H21 174° | 1.29
5: C1-C2-C3-C4 1°; C2-C3-C4-C5 178°; C3-C4-C5-C6 -177°; C4-C5-C7-N8 -127°; C5-C7-N8-H21 -4° | 1.45

CC(C)(C)COC(=O)OCCO:

1: C1-C2-C5-O6 -180°; C2-C5-O6-C7 177°; C5-O6-C7-O8 2°; O6-C7-O9-C10 -175°; C7-O9-C10-C11 -74°; hydrogen bond O12-H···O8 1.92 Å | 0.00
2: C1-C2-C5-O6 -178°; C2-C5-O6-C7 -103°; C5-O6-C7-O8 -4°; O6-C7-O9-C10 175°; C7-O9-C10-C11 74°; hydrogen bond O12-H···O8 1.92 Å | 0.20
3: C1-C2-C5-O6 -179°; C2-C5-O6-C7 -179°; C5-O6-C7-O8 0°; O6-C7-O9-C10 180°; C7-O9-C10-C11 -82° | 1.85
4: C1-C2-C5-O6 179°; C2-C5-O6-C7 104°; C5-O6-C7-O8 1°; O6-C7-O9-C10 179°; C7-O9-C10-C11 -85° | 2.09
5: C1-C2-C5-O6 -178°; C2-C5-O6-C7 -105°; C5-O6-C7-O8 -1°; O6-C7-O9-C10 179°; C7-O9-C10-C11 -83° | 2.16

CNc1nc2cnncc2c(N)c1OC:

1: C1-N2-C3-N4 -10°; C10-C11-N12-H22 161°; C11-C13-O14-C15 -90° | 0.00
2: C1-N2-C3-N4 11°; C10-C11-N12-H22 172°; C11-C13-O14-C15 96° | 0.93

C1C[C@H]2CS[C@H]2N1:

conformer: shape; ΔE (kcal/mol)
1: differs in other angles; 0.00
2: differs in other angles; 2.26
3: differs in other angles; 3.61

16
C1C[C@H]2CS[C@H]2N1 conformer 1, 0.00 kcal/mol
C -0.223 -1.503 0.192
C -0.790 -0.491 -0.814
C -0.029 0.795 -0.492
C -0.605 1.621 0.673
S 0.762 1.144 1.793
C 1.249 0.281 0.245
N 1.195 -1.159 0.338
H -0.704 -1.384 1.163
H -0.334 -2.539 -0.119
H -1.870 -0.366 -0.740
H -0.555 -0.817 -1.829
H 0.172 1.394 -1.378
H -0.636 2.692 0.490
H -1.577 1.283 1.027
H 2.215 0.612 -0.126
H 1.730 -1.562 -0.422

16
C1C[C@H]2CS[C@H]2N1 conformer 2, 2.26 kcal/mol
C -0.781 0.044 1.522
C 0.518 0.556 0.909
C 0.236 0.551 -0.596
C 1.385 0.011 -1.457
S 0.723 -1.696 -1.361
C -0.701 -0.661 -0.732
N -1.236 -0.971 0.562
H -1.501 0.863 1.624
H -0.627 -0.397 2.506
H 0.798 1.539 1.283
H 1.324 -0.145 1.126
H -0.191 1.500 -0.924
H 2.380 0.124 -1.032
H 1.375 0.383 -2.478
H -1.466 -0.600 -1.503
H -2.235 -1.100 0.554

16
C1C[C@H]2CS[C@H]2N1 conformer 3, 3.61 kcal/mol
C -1.367 0.031 -0.924
C -0.599 -1.093 -0.225
C 0.291 -0.342 0.778
C 1.818 -0.417 0.580
S 1.968 1.411 0.541
C 0.155 1.152 0.418
N -0.395 1.126 -0.920
H -2.278 0.269 -0.359
H -1.653 -0.219 -1.944
H 0.015 -1.628 -0.948
H -1.265 -1.807 0.253
H 0.021 -0.537 1.813
H 2.102 -0.860 -0.373
H 2.379 -0.878 1.387
H -0.400 1.778 1.120
H -0.792 2.012 -1.197

C=C(C)C/C(=N/O)[N+](=O)[O-]:

conformer: shape | ΔE (kcal/mol)
1: C1-C2-C4-C5 -114°; C2-C4-C5-N6 -122°; C5-N6-O7-H18 179°; C4-C5-N8-O9 75° | 0.00
2: C1-C2-C4-C5 13°; C2-C4-C5-N6 -115°; C5-N6-O7-H18 178°; C4-C5-N8-O9 -118° | 1.09
3: C1-C2-C4-C5 112°; C2-C4-C5-N6 -9°; C5-N6-O7-H18 179°; C4-C5-N8-O9 90° | 1.66
4: C1-C2-C4-C5 -94°; C2-C4-C5-N6 119°; C5-N6-O7-H18 -179°; C4-C5-N8-O9 -73° | 1.83

18
C=C(C)C/C(=N/O)[N+](=O)[O-] conformer 1, 0.00 kcal/mol
C 0.190 -1.273 1.984
C -0.473 -0.735 0.961
C -1.636 0.194 1.130
C -0.053 -1.021 -0.460
C 0.465 0.200 -1.141
N -0.022 0.668 -2.214
O 0.658 1.796 -2.653
N 1.620 0.848 -0.484
O 2.694 0.282 -0.610
O 1.400 1.862 0.152
H 1.034 -1.929 1.824
H -0.097 -1.066 3.005
H -1.415 1.172 0.700
H -2.517 -0.194 0.616
H -1.878 0.328 2.182
H -0.893 -1.375 -1.057
H 0.731 -1.779 -0.475
H 0.193 2.021 -3.462

18
C=C(C)C/C(=N/O)[N+](=O)[O-] conformer 2, 1.09 kcal/mol
C -1.197 1.128 0.695
C 0.103 0.876 0.849
C 1.018 1.777 1.621
C 0.775 -0.354 0.287
C -0.026 -1.112 -0.709
N -0.437 -2.294 -0.498
O -1.099 -2.844 -1.583
N -0.247 -0.447 -2.015
O -1.389 -0.189 -2.342
O 0.766 -0.204 -2.654
H -1.852 0.475 0.136
H -1.637 2.014 1.131
H 1.509 1.230 2.428
H 0.473 2.613 2.052
H 1.805 2.171 0.976
H 1.023 -1.045 1.093
H 1.715 -0.067 -0.192
H -1.304 -3.730 -1.274

18
C=C(C)C/C(=N/O)[N+](=O)[O-] conformer 3, 1.66 kcal/mol
C 1.205 2.046 -0.615
C 0.942 0.967 0.122
C 2.007 0.030 0.605
C -0.468 0.658 0.544
C -1.035 -0.566 -0.098
N -0.494 -1.208 -1.045
O -1.263 -2.295 -1.442
N -2.336 -1.002 0.455
O -3.335 -0.540 -0.067
O -2.294 -1.762 1.407
H 2.217 2.287 -0.908
H 0.417 2.709 -0.945
H 1.826 -0.982 0.242
H 2.014 -0.011 1.696
H 2.989 0.350 0.266
H -1.133 1.492 0.313
H -0.513 0.501 1.626
H -0.745 -2.671 -2.157

18
C=C(C)C/C(=N/O)[N+](=O)[O-] conformer 4, 1.83 kcal/mol
C 1.754 1.280 0.730
C 1.265 0.256 0.030
C 1.796 -1.141 0.149
C 0.133 0.480 -0.951
C -1.211 0.223 -0.357
N -2.107 1.117 -0.274
O -3.282 0.636 0.290
N -1.474 -1.153 0.110
O -1.645 -1.988 -0.766
O -1.461 -1.353 1.311
H 1.358 2.279 0.616
H 2.557 1.138 1.439
H 2.593 -1.191 0.887
H 1.019 -1.847 0.442
H 2.190 -1.479 -0.811
H 0.249 -0.174 -1.818
H 0.119 1.511 -1.297
H -3.854 1.406 0.272